Enthalpies of isomers, calculated (gas phase, 298.15 K)

C13H18N2 (±1 kJ/mol):

{"isomer": "C=C[C@@H](Cc1ccccc1)N/C=C\\CN", "delta_h_relative_to_the_lowest_isomer_listed_kj_per_mol": 0.0}
{"isomer": "C=C[C@@H](Cc1ccccc1)N/C=C/CN", "delta_h_relative_to_the_lowest_isomer_listed_kj_per_mol": 5.9}

C15H19NO2S (±3 kJ/mol):

{"isomer": "O=C(O[C@@H]1CS[C@H]2CCCC[C@@H]2C1)c1cccnc1", "delta_h_relative_to_the_lowest_isomer_listed_kj_per_mol": 0.0}
{"isomer": "CCO[C@@H](C(=O)Nc1csc2ccccc12)C(C)C", "delta_h_relative_to_the_lowest_isomer_listed_kj_per_mol": 21.5}
{"isomer": "CS(=O)(=O)[C@]1(Cc2ccccc2)CC[C@@H](C#N)CC1", "delta_h_relative_to_the_lowest_isomer_listed_kj_per_mol": 76.4}
{"isomer": "O=[N+]([O-])c1cccc(CC[C@@]23CCC[C@@H]2CSC3)c1", "delta_h_relative_to_the_lowest_isomer_listed_kj_per_mol": 297.2}

C8H13BO3 (±0.9 kJ/mol):

{"isomer": "C=C[C@@H](O/C=C/C(=C)C)B(O)O", "delta_h_relative_to_the_lowest_isomer_listed_kj_per_mol": 0.0}
{"isomer": "C=C[C@@H](O/C=C\\C(=C)C)B(O)O", "delta_h_relative_to_the_lowest_isomer_listed_kj_per_mol": 1.7}